Computed bond lengths and angles of O=C(O)C[C@@H]1C(=O)NC(=O)[C@@H]1F (isolated molecules, atoms numbered as in the SMILES, hydrogens last)

bond: length (Å)
O1=C2: 1.204
C2-O3: 1.343
C2-C4: 1.502
C4-C5: 1.514
C5-C6: 1.521
C6=O7: 1.202
C6-N8: 1.386
N8-C9: 1.384
C9=O10: 1.200
C9-C11: 1.533
C11-F12: 1.385
C11-C5: 1.525
O3-H13: 0.965
C4-H14: 1.090
C4-H15: 1.088
C5-H16: 1.092
N8-H17: 1.008
C11-H18: 1.085

angle: value (degrees)
O1-C2-O3: 123.2
O1-C2-C4: 125.1
O3-C2-C4: 111.7
C2-C4-C5: 111.1
C4-C5-C6: 112.4
C4-C5-C11: 115.9
C6-C5-C11: 104.4
C5-C6-O7: 127.5
C5-C6-N8: 107.1
O7-C6-N8: 125.4
C6-N8-C9: 114.5
N8-C9-O10: 126.2
N8-C9-C11: 106.5
O10-C9-C11: 127.2